**Geometry (calculated, isolated molecules, Å, at the energy minimum)**

29
C13H11NO4
C 2.2518 2.7782 -0.5538
C -3.0282 -4.1313 -0.4259
H 1.8433 3.2997 2.7788
H -2.8762 -2.7668 1.1582
C 0.1024 -0.2323 0.3215
C -3.1884 -2.7833 0.1103
H -4.2259 -2.4601 0.0620
H -0.4334 -0.1919 -1.7377
C -0.0212 -0.9087 -1.0264
C 1.5196 1.6055 -0.6862
O -0.4259 -0.7036 1.3080
C -2.8839 -5.2328 -0.8917
H 2.7404 3.2433 -1.3948
H 1.4359 1.1473 -1.6603
H 0.5210 1.1807 2.5198
C 1.7393 2.8097 1.8240
C -0.9100 -2.1315 -0.9368
O -2.7822 -0.6561 -0.8707
O 3.2060 5.0789 1.9677
C 0.8986 1.0314 0.4232
H -0.9337 -2.6612 -1.8915
O 3.6371 5.0625 -0.1556
N 3.1231 4.5953 0.8493
H -2.7680 -6.2085 -1.2936
H -0.5436 -2.8386 -0.1940
C 1.0121 1.6403 1.6749
H 0.9779 -1.1752 -1.3777
C -2.3344 -1.7457 -0.6024
C 2.3463 3.3548 0.7014

Structure: C#CCC(=O)CCC(=O)c1ccc([N+](=O)[O-])cc1